Calculated enthalpies of isomers of C4H5BrO3 (gas phase, 298.15 K, ±0.8 kJ/mol)

{"isomer": "CC(=O)O[C@H]1O[C@@H]1Br", "delta_h_relative_to_the_lowest_isomer_listed_kj_per_mol": 0.0}
{"isomer": "CC(=O)O[C@H]1O[C@H]1Br", "delta_h_relative_to_the_lowest_isomer_listed_kj_per_mol": 4.1}